Distorted molecules, calculated positions (Å) and forces (eV/Å, ±0.009). Atoms in the order of the SMILES, hydrogens last

**CC(=O)C[C@@H]1C[C@H]1/C=C\C(C)C**

Energy above the relaxed shape: 1.941 eV

atom x y z Fx Fy Fz
C1 -0.516 -1.355 3.122 3.103 4.893 -1.772
C2 0.568 -1.655 2.014 -2.608 -1.027 -0.688
O3 1.632 -1.106 1.908 -0.081 -0.084 0.206
C4 0.029 -2.705 0.925 -2.295 0.913 3.313
C5 -0.964 -1.984 0.006 2.083 -2.134 0.645
C6 -0.889 -2.287 -1.444 1.120 -1.775 -0.944
C7 -0.444 -1.004 -0.921 5.004 1.206 -0.594
C8 -1.137 0.195 -1.202 -0.762 3.606 -0.354
C9 -0.667 1.489 -1.194 -2.018 -0.633 0.115
C10 0.763 1.886 -0.889 -2.498 4.336 -1.808
C11 0.830 2.558 0.455 1.350 -0.271 -0.247
C12 1.196 2.923 -2.049 2.223 -1.725 1.715
H13 -1.459 -0.974 2.647 0.947 -0.369 0.493
H14 -0.660 -2.231 3.619 -0.566 -2.169 1.810
H15 0.068 -0.479 3.720 -1.943 -2.159 -0.817
H16 0.882 -2.954 0.416 1.864 -1.061 -1.534
H17 -0.458 -3.618 1.481 0.962 1.652 -1.175
H18 -1.910 -1.756 0.319 -2.199 0.217 1.243
H19 -0.134 -2.992 -1.852 -0.569 0.556 0.624
H20 -1.777 -2.289 -1.990 -1.324 -0.025 -0.721
H21 0.708 -0.863 -0.913 -1.996 -0.372 0.174
H22 -2.188 0.087 -1.421 -0.357 -0.058 -0.005
H23 -1.516 2.316 -1.336 2.259 -1.637 0.207
H24 1.391 1.110 -0.987 2.081 -2.944 0.010
H25 0.204 3.397 0.498 -1.014 1.291 -0.104
H26 1.823 2.891 0.739 0.309 0.039 -0.271
H27 0.528 1.910 1.222 -0.538 -1.094 1.092
H28 0.592 3.783 -1.973 -0.807 0.958 -0.266
H29 2.289 3.248 -1.869 -1.612 -0.509 -0.323
H30 1.136 2.401 -3.004 -0.115 0.379 -0.029

**CP(C)c1ccc(CCl)o1**

Energy above the relaxed shape: 10.682 eV

atom x y z Fx Fy Fz
C1 1.167 -2.394 0.398 1.781 0.386 -2.632
P2 1.986 -0.739 0.217 -1.026 2.340 0.048
C3 1.814 0.094 2.069 4.106 -4.936 -1.224
C4 0.487 0.337 -0.568 24.145 0.653 -6.973
C5 0.490 1.051 -1.694 5.519 1.004 -4.238
C6 -0.885 1.285 -1.868 2.771 6.482 -8.136
C7 -1.449 0.653 -0.955 -7.897 0.124 5.849
C8 -3.022 1.112 -0.443 14.041 -13.326 18.358
Cl9 -3.025 1.907 0.947 -0.497 3.080 3.124
O10 -0.477 0.156 -0.103 -22.268 -4.599 10.394
H11 1.186 -2.948 -0.617 -0.059 1.050 1.519
H12 2.024 -2.772 0.946 -0.697 -1.046 0.819
H13 0.182 -2.363 0.773 -0.793 -0.335 0.996
H14 0.837 -0.065 2.257 -3.198 0.113 1.082
H15 2.491 -0.644 2.806 -1.627 2.451 -1.910
H16 2.152 1.060 1.859 0.489 1.381 0.409
H17 1.581 1.143 -2.427 -3.939 0.055 2.348
H18 -1.288 2.161 -2.596 0.580 -2.792 1.747
H19 -3.171 -0.130 -0.157 -0.875 3.259 -0.735
H20 -3.343 1.216 -1.170 -10.556 4.658 -20.844

**CP(C)CC(N)=S**

Energy above the relaxed shape: 0.998 eV

atom x y z Fx Fy Fz
C1 -0.643 2.201 0.460 -0.669 1.734 -3.190
P2 -0.888 0.404 0.196 -0.069 0.044 -0.263
C3 -0.234 -0.250 1.777 0.017 0.115 0.054
C4 0.592 0.091 -0.883 0.003 -0.008 -0.022
C5 0.803 -1.379 -1.115 -0.028 0.003 0.010
N6 -0.238 -2.005 -1.693 0.018 0.024 0.012
S7 2.184 -2.162 -0.685 0.021 -0.009 0.001
H8 0.366 2.426 0.807 0.014 0.166 -0.241
H9 -0.885 2.897 -0.749 0.778 -2.191 3.865
H10 -1.360 2.556 1.200 -0.074 0.165 -0.226
H11 -0.946 -0.040 2.574 0.011 -0.007 0.000
H12 0.731 0.192 2.028 0.008 -0.014 0.010
H13 -0.114 -1.330 1.702 -0.005 -0.006 -0.028
H14 0.398 0.583 -1.841 -0.008 0.001 0.030
H15 1.493 0.515 -0.445 -0.010 -0.003 0.000
H16 -1.123 -1.538 -1.792 -0.011 0.006 -0.009
H17 -0.189 -2.999 -1.821 0.003 -0.021 -0.002

**C=CC(CCOC)(OC)OC**

Energy above the relaxed shape: 4.266 eV

atom x y z Fx Fy Fz
C1 1.285 -0.464 -2.222 4.250 4.077 -1.649
C2 0.531 -1.141 -1.490 -2.635 -2.286 3.780
C3 0.191 -0.888 -0.066 3.461 0.965 2.502
C4 -1.214 -0.587 0.155 -3.561 -1.658 5.188
C5 -1.744 0.668 -0.330 0.759 2.049 -3.403
O6 -1.380 1.810 0.448 -1.513 0.542 -0.755
C7 -1.907 3.097 -0.316 1.569 -2.343 6.717
O8 0.449 -1.927 0.842 1.609 -2.416 -0.742
C9 1.881 -2.588 0.789 -2.301 2.874 -2.380
O10 1.111 0.204 0.457 -2.446 -1.195 -2.593
C11 0.888 0.506 1.792 10.884 -0.735 -1.371
H12 1.827 0.386 -1.720 -0.622 -0.754 -1.026
H13 1.516 -0.741 -3.228 0.067 0.063 -0.429
H14 0.067 -2.013 -1.802 -0.971 -1.607 -0.922
H15 -1.904 -1.439 -0.159 1.172 0.920 0.113
H16 -1.437 -0.574 1.417 0.832 -0.249 -3.286
H17 -2.832 0.604 -0.601 0.766 0.255 0.617
H18 -1.167 0.743 -1.338 -1.218 0.474 0.845
H19 -2.901 2.868 -0.376 -2.484 0.143 -1.023
H20 -1.667 3.832 0.476 -0.331 0.007 -1.005
H21 -1.254 3.029 -1.052 2.044 0.716 -4.048
H22 2.564 -1.706 0.972 -0.449 -1.493 0.299
H23 1.740 -3.380 1.511 0.600 0.054 -0.027
H24 2.022 -2.899 -0.312 -0.058 0.008 1.913
H25 1.963 1.224 1.829 -3.243 -1.157 0.851
H26 1.213 -0.285 2.445 -0.403 -0.681 0.286
H27 0.117 0.962 2.103 -5.779 3.427 1.545

**CC/C=C/C(=O)C[SiH3]**

Energy above the relaxed shape: 1.163 eV

atom x y z Fx Fy Fz
C1 -1.772 -1.349 1.934 0.681 -1.404 0.630
C2 -2.150 -0.245 0.963 0.273 1.057 0.916
C3 -0.920 0.222 0.224 0.056 1.156 -0.244
C4 -0.766 0.215 -1.130 -0.977 -0.570 4.098
C5 0.366 0.615 -1.842 2.752 3.131 5.326
O6 0.464 0.552 -2.980 -0.248 -1.371 -7.958
C7 1.534 1.334 -1.172 -0.968 -1.682 4.038
Si8 2.750 -0.038 -0.507 -0.880 3.051 0.513
H9 -1.007 -0.987 2.664 -0.391 -0.332 -0.659
H10 -2.609 -1.720 2.560 0.256 0.360 -0.542
H11 -1.357 -2.262 1.386 -0.413 1.294 0.717
H12 -2.638 0.604 1.554 0.778 -0.912 -0.863
H13 -2.870 -0.599 0.267 -0.709 -0.278 -0.645
H14 -0.167 0.722 0.870 -0.291 -0.672 -0.529
H15 -1.544 -0.134 -1.699 -1.767 -1.002 -1.407
H16 1.186 1.908 -0.232 0.725 -0.522 -1.590
H17 2.047 1.903 -1.880 0.553 1.071 -0.967
H18 3.191 -0.737 -1.584 0.817 -1.651 -2.139
H19 2.062 -0.849 0.424 -0.492 -0.774 0.912
H20 3.911 0.642 0.056 0.243 0.053 0.390

**N=C(CCc1ccccc1)OC[N+](=O)[O-]**

Energy above the relaxed shape: 0.284 eV

atom x y z Fx Fy Fz
N1 -1.352 -1.119 -0.869 -0.015 1.694 -0.721
C2 -1.276 0.106 -1.267 -0.081 -1.138 1.109
C3 -0.099 0.888 -1.808 -0.321 -1.011 -0.063
C4 0.755 1.500 -0.673 -1.069 -0.718 0.692
C5 1.491 0.441 0.136 -1.432 0.662 0.822
C6 2.636 -0.127 -0.355 1.106 -0.123 -1.844
C7 3.273 -1.150 0.324 0.101 -0.507 0.680
C8 2.726 -1.593 1.554 2.345 -1.003 -0.814
C9 1.604 -1.026 2.064 -0.510 0.527 -0.115
C10 0.982 -0.007 1.377 -0.341 0.756 -1.065
O11 -2.367 0.933 -1.063 0.602 0.085 -0.609
C12 -3.458 0.354 -0.485 0.339 -1.153 0.548
N13 -3.291 0.281 1.033 1.349 0.556 -0.484
O14 -4.111 -0.369 1.602 -1.542 -0.976 0.707
O15 -2.352 0.844 1.568 0.115 0.256 -0.342
H16 -0.481 -1.592 -1.062 0.191 -0.096 -0.005
H17 0.497 0.173 -2.409 -0.170 0.533 0.251
H18 -0.512 1.657 -2.456 0.186 0.137 -0.065
H19 1.445 2.160 -1.140 0.649 0.643 -0.241
H20 0.073 2.082 -0.020 0.491 -0.237 -0.311
H21 3.022 0.197 -1.365 -0.350 -0.302 1.231
H22 4.185 -1.596 -0.093 -0.480 0.155 0.331
H23 3.257 -2.381 2.116 -0.407 0.435 -0.414
H24 1.201 -1.369 2.979 -0.342 -0.258 0.801
H25 0.065 0.431 1.750 0.053 0.008 0.027
H26 -4.318 0.957 -0.638 -0.590 0.547 -0.175
H27 -3.623 -0.696 -0.774 0.124 0.530 0.067

**C#CCc1cccc(/C=C/CN)c1**

Energy above the relaxed shape: 4.125 eV

atom x y z Fx Fy Fz
C1 2.789 -4.035 1.122 -10.348 3.841 2.987
C2 1.650 -3.606 1.379 3.185 -0.980 0.216
C3 0.389 -3.053 1.926 -1.110 -1.999 -4.704
C4 0.280 -1.619 1.648 -1.715 2.262 -0.006
C5 0.503 -0.750 2.662 3.111 2.997 2.541
C6 0.500 0.716 2.404 -1.279 -3.664 -1.048
C7 0.012 1.237 1.197 2.208 1.650 5.329
C8 -0.343 0.350 0.320 -2.433 0.157 -6.139
C9 -0.844 0.837 -1.067 0.078 -10.759 3.239
C10 -0.884 1.953 -1.549 -0.337 12.761 -1.653
C11 -1.457 2.546 -2.911 -1.917 -6.426 3.071
N12 -0.529 3.288 -3.535 3.812 0.622 -2.270
C13 -0.306 -0.967 0.520 0.597 -5.472 -0.855
H14 3.615 -4.338 0.830 7.158 -2.677 -2.513
H15 0.278 -3.282 2.959 -0.388 -0.378 0.581
H16 -0.423 -3.533 1.152 1.354 0.588 2.476
H17 1.048 -1.121 3.680 -1.617 0.954 -2.420
H18 0.798 1.272 3.200 0.745 1.864 1.942
H19 -0.078 2.282 1.043 0.118 0.707 -0.126
H20 -1.152 -0.116 -1.637 0.189 1.673 0.358
H21 -0.534 2.926 -0.838 -0.690 -2.603 -1.756
H22 -2.364 3.076 -2.808 -1.066 0.460 0.680
H23 -1.723 1.485 -3.335 0.016 1.706 -0.414
H24 -0.865 3.575 -4.454 0.406 -0.054 0.200
H25 0.255 2.604 -3.650 -0.400 1.540 -0.459
H26 -0.640 -1.698 -0.284 0.320 1.231 0.741